Calculated conformers (gas phase, atoms numbered as in the SMILES, hydrogens last, ±0.004 eV)

NC(=O)c1ccc(N[C@](N)(O[C@@H]2CCCNC2)c2cc[nH]c2)nc1

conformer	shape	ΔE (eV)
1	H25-N1-C2-O3 -158°; N1-C2-C4-C5 -166°; C6-C7-N8-C9 -164°; C7-N8-C9-N10 -67°; N8-C9-N10-H30 57°; O11 on C12 axial; hydrogen bond N10-H···N23 2.27 Å	0.000
2	H25-N1-C2-O3 -10°; N1-C2-C4-C5 -168°; C6-C7-N8-C9 179°; C7-N8-C9-N10 54°; N8-C9-N10-H30 -62°; O11 on C12 equatorial; hydrogen bond N10-H···N23 2.29 Å	0.006
3	H25-N1-C2-O3 10°; N1-C2-C4-C5 169°; C6-C7-N8-C9 -164°; C7-N8-C9-N10 173°; N8-C9-N10-H30 67°; O11 on C12 equatorial	0.033
4	H25-N1-C2-O3 -10°; N1-C2-C4-C5 -165°; C6-C7-N8-C9 -18°; C7-N8-C9-N10 -170°; N8-C9-N10-H30 -71°	0.124
5	H25-N1-C2-O3 10°; N1-C2-C4-C5 167°; C6-C7-N8-C9 16°; C7-N8-C9-N10 166°; N8-C9-N10-H30 79°	0.258

CN(C)c1cc(OC(F)(F)F)[nH]n1

conformer	shape	ΔE (eV)
1	C1-N2-C4-C5 30°; C5-C6-O7-C8 -66°; C6-O7-C8-F9 -175°	0.000
2	C1-N2-C4-C5 -166°; C5-C6-O7-C8 0°; C6-O7-C8-F9 179°	0.011

CO[C@H](Br)CCC=O

conformer	shape	ΔE (eV)
1	C1-O2-C3-Br4 -72°; O2-C3-C5-C6 -180°; C3-C5-C6-C7 66°; C5-C6-C7-O8 1°	0.000
2	C1-O2-C3-Br4 -71°; O2-C3-C5-C6 -57°; C3-C5-C6-C7 -67°; C5-C6-C7-O8 1°	0.010
3	C1-O2-C3-Br4 -70°; O2-C3-C5-C6 55°; C3-C5-C6-C7 -179°; C5-C6-C7-O8 0°	0.011
4	C1-O2-C3-Br4 -69°; O2-C3-C5-C6 -62°; C3-C5-C6-C7 -177°; C5-C6-C7-O8 1°	0.052
5	C1-O2-C3-Br4 -74°; O2-C3-C5-C6 -66°; C3-C5-C6-C7 65°; C5-C6-C7-O8 -134°	0.052

C/N=C(/CC(=O)O)c1ccc(Cl)cc1

conformer	shape	ΔE (eV)
1	N2-C3-C4-C5 -10°; C3-C4-C5-O6 -170°; C4-C5-O7-H20 -5°; N2-C3-C8-C9 -60°; hydrogen bond O7-H···N2 1.70 Å	0.000
2	N2-C3-C4-C5 109°; C3-C4-C5-O6 -12°; C4-C5-O7-H20 178°; N2-C3-C8-C9 -69°	0.063
3	N2-C3-C4-C5 -130°; C3-C4-C5-O6 -128°; C4-C5-O7-H20 -180°; N2-C3-C8-C9 -128°	0.098
4	N2-C3-C4-C5 -125°; C3-C4-C5-O6 -136°; C4-C5-O7-H20 179°; N2-C3-C8-C9 -121°	0.098
5	N2-C3-C4-C5 -1°; C3-C4-C5-O6 -94°; C4-C5-O7-H20 -177°; N2-C3-C8-C9 96°	0.162

C/N=C(\CC(=O)O)c1ccc(Cl)cc1

conformer	shape	ΔE (eV)
1	N2-C3-C4-C5 -101°; C3-C4-C5-O6 -113°; C4-C5-O7-H20 -179°; N2-C3-C8-C9 -9°	0.000
2	N2-C3-C4-C5 -102°; C3-C4-C5-O6 -118°; C4-C5-O7-H20 -179°; N2-C3-C8-C9 -8°	0.001
3	N2-C3-C4-C5 94°; C3-C4-C5-O6 -49°; C4-C5-O7-H20 179°; N2-C3-C8-C9 -169°	0.022
4	N2-C3-C4-C5 86°; C3-C4-C5-O6 20°; C4-C5-O7-H20 -178°; N2-C3-C8-C9 -158°	0.040

CC(C)[C@H]1C[C@H](F)CC[C@@H]1O

conformer	shape	ΔE (eV)
1	C1-C2-C4-C5 63°; C9-C10-O11-H28 53°; C2 on C4 equatorial; F7 on C6 axial; O11 on C10 equatorial	0.000
2	C1-C2-C4-C5 -81°; C9-C10-O11-H28 49°; C2 on C4 equatorial; F7 on C6 axial; O11 on C10 equatorial	0.037
3	C1-C2-C4-C5 56°; C9-C10-O11-H28 177°; C2 on C4 axial; F7 on C6 equatorial; O11 on C10 axial	0.081
4	C1-C2-C4-C5 -80°; C9-C10-O11-H28 174°; C2 on C4 equatorial; F7 on C6 axial; O11 on C10 equatorial	0.082
5	C1-C2-C4-C5 54°; C9-C10-O11-H28 -58°; C2 on C4 axial; F7 on C6 equatorial; O11 on C10 axial	0.114